**Calculated geometry of CC#CC[C@H](N=O)OC, C6H9NO2 (isolated molecules, Å, at the energy minimum)**

18
CC#CC[C@H](N=O)OC
O -0.91 1.36 1.76
C 0.48 0.21 -1.42
H -0.11 0.50 3.46
C -1.07 0.86 3.08
H -1.12 1.46 -0.82
N -1.42 -0.66 0.67
C -0.39 0.41 0.89
H 1.62 -2.48 -2.76
H 0.47 1.97 -0.25
H 1.04 -1.48 -4.09
H -1.41 1.69 3.69
H 0.51 -0.06 1.28
O -0.94 -1.76 0.60
H -1.80 0.06 3.11
C -0.15 1.10 -0.45
C 1.60 -1.47 -3.16
H 2.62 -1.17 -3.39
C 0.99 -0.55 -2.21

Rotational constants (GHz): 3.611, 0.801, 0.693